Heats of reaction, calculated (gas phase, 298.15 K, machine-learned potential, ±0.03 eV)

reaction: type, heat of reaction (eV), ΔG (eV), log10 K
CC1C=CC=CC=C1 + BrBr -> CC1C=CC(Br)C(Br)C=C1: addition of bromine to the C=C bond, -0.698, -0.226, 3.8
CC1C=CC=CC=C1 + [H][H] -> CC1C=CC=CCC1: hydrogenation of the C=C bond, -0.898, -0.534, 9.0
CC1C=CC=CC=C1 + Cl -> CC1C=CC=CC(Cl)C1: addition of hydrogen chloride to the C=C bond, -0.356, 0.096, -1.6
CC1C=CC=CC=C1 + Br -> CC1C=CCC(Br)C=C1: addition of hydrogen bromide to the C=C bond, -0.196, 0.253, -4.3
CC1C=CC=CC=C1 + Br -> CC1C=CC=CCC1Br: addition of hydrogen bromide to the C=C bond, -0.448, 0.013, -0.2
CC1C=CC=CC=C1 + BrBr -> CC1C=CC=CC(Br)C1Br: addition of bromine to the C=C bond, -0.971, -0.488, 8.2
CC1C=CC=CC=C1 + [H][H] -> CC1C=CCCC=C1: hydrogenation of the C=C bond, -0.680, -0.328, 5.5
CC1C=CC=CC=C1 + Cl -> CC1C=CCC(Cl)C=C1: addition of hydrogen chloride to the C=C bond, -0.107, 0.338, -5.7
COC1C=CC=CC=C1 + BrBr -> COC1C=CC(Br)C(Br)C=C1: addition of bromine to the C=C bond, -0.698, -0.209, 3.5
COC1C=CC=CC=C1 + C=C -> COC1C=CC2C=CC1CC2: Diels-Alder reaction with ethylene, -1.220, -0.640, 10.8
COC1C=CC=CC=C1 + O -> COC1C=CC=CC(O)C1: addition of water to the C=C bond, -0.136, 0.361, -6.1
COC1C=CC=CC=C1 + Br -> COC1C=CCC(Br)C=C1: addition of hydrogen bromide to the C=C bond, -0.156, 0.301, -5.1
COC1C=CC=CC=C1 + ClCl -> ClCOC1C=CC=CC=C1 + Cl: chlorination of a saturated carbon, -1.391, -1.366, 23.1
COC1C=CC=CC=C1 + Cl -> COC1C=CCC(Cl)C=C1: addition of hydrogen chloride to the C=C bond, -0.046, 0.405, -6.9
COC1C=CC=CC=C1 + [H][H] -> COC1C=CCCC=C1: hydrogenation of the C=C bond, -0.728, -0.355, 6.0
COC1C=CC=CC=C1 + O -> COC1C=CCC(O)C=C1: addition of water to the C=C bond, 0.153, 0.623, -10.5
COc1ccc(C2C=CC=CC=C2)cc1 + ClCl -> COc1ccc(C2(Cl)C=CC=CC=C2)cc1 + Cl: chlorination of a saturated carbon, -1.192, -1.155, 19.5
COc1ccc(C2C=CC=CC=C2)cc1 + [H][H] -> COc1ccc(C2C=CCCC=C2)cc1: hydrogenation of the C=C bond, -0.682, -0.320, 5.4
COc1ccc(C2C=CC=CC=C2)cc1 + BrBr -> COc1ccc(C2C=CC(Br)C(Br)C=C2)cc1: addition of bromine to the C=C bond, -0.727, -0.220, 3.7
COc1ccc(C2C=CC=CC=C2)cc1 + BrBr -> COc1ccc(C2C=CC=CC(Br)C2Br)cc1: addition of bromine to the C=C bond, -0.970, -0.454, 7.7
COc1ccc(C2C=CC=CC=C2)cc1 + Cl -> COc1ccc(C2C=CCC(Cl)C=C2)cc1: addition of hydrogen chloride to the C=C bond, -0.146, 0.324, -5.5
COc1ccc(C2C=CC=CC=C2)cc1 + ClCl -> ClCOc1ccc(C2C=CC=CC=C2)cc1 + Cl: chlorination of a saturated carbon, -1.142, -1.110, 18.8
COc1ccc(C2C=CC=CC=C2)cc1 + O -> COc1ccc(C2C=CC=CCC2O)cc1: addition of water to the C=C bond, -0.223, 0.272, -4.6
COc1ccc(C2C=CC=CC=C2)cc1 + O[N+](=O)[O-] -> COc1ccc(C2C=CC=CC=C2)c([N+](=O)[O-])c1 + O: nitration of the aromatic ring with nitric acid, -1.081, -0.998, 16.9
CS(=O)(=O)C1C=CC=CC=C1 + Cl -> CS(=O)(=O)C1C=CCC(Cl)C=C1: addition of hydrogen chloride to the C=C bond, -0.217, 0.245, -4.1
CS(=O)(=O)C1C=CC=CC=C1 + [H][H] -> CS(=O)(=O)C1C=CC=CCC1: hydrogenation of the C=C bond, -1.024, -0.640, 10.8
CS(=O)(=O)C1C=CC=CC=C1 + ClCl -> CS(=O)(=O)C1(Cl)C=CC=CC=C1 + Cl: chlorination of a saturated carbon, -1.124, -1.089, 18.4
CS(=O)(=O)C1C=CC=CC=C1 + Cl -> CS(=O)(=O)C1C=CC=CC(Cl)C1: addition of hydrogen chloride to the C=C bond, -0.405, 0.055, -0.9
CS(=O)(=O)C1C=CC=CC=C1 + [H][H] -> CS(=O)(=O)C1C=CCCC=C1: hydrogenation of the C=C bond, -0.849, -0.482, 8.2
CS(=O)(=O)C1C=CC=CC=C1 + Br -> CS(=O)(=O)C1C=CCC(Br)C=C1: addition of hydrogen bromide to the C=C bond, -0.331, 0.139, -2.4
CS(=O)(=O)C1C=CC=CC=C1 + O -> CS(=O)(=O)C1C=CC=CCC1O: addition of water to the C=C bond, -0.339, 0.165, -2.8
CS(=O)(=O)C1C=CC=CC=C1 + BrBr -> CS(=O)(=O)C1C=CC(Br)C(Br)C=C1: addition of bromine to the C=C bond, -0.813, -0.315, 5.3
C[Si](C)(C)C1C=CC=CC=C1 + Br -> C[Si](C)(C)C1C=CCC(Br)C=C1: addition of hydrogen bromide to the C=C bond, -0.420, 0.061, -1.0
C[Si](C)(C)C1C=CC=CC=C1 + Br -> C[Si](C)(C)C1C=CC=CCC1Br: addition of hydrogen bromide to the C=C bond, -0.529, -0.054, 0.9
C[Si](C)(C)C1C=CC=CC=C1 + C=C -> C[Si](C)(C)C1C=CC2C=CC1CC2: Diels-Alder reaction with ethylene, -1.250, -0.656, 11.1
C[Si](C)(C)C1C=CC=CC=C1 + [H][H] -> C[Si](C)(C)C1C=CCCC=C1: hydrogenation of the C=C bond, -0.879, -0.504, 8.5
C[Si](C)(C)C1C=CC=CC=C1 + Cl -> C[Si](C)(C)C1C=CCC(Cl)C=C1: addition of hydrogen chloride to the C=C bond, -0.331, 0.143, -2.4
C[Si](C)(C)C1C=CC=CC=C1 + O -> C[Si](C)(C)C1C=CCC(O)C=C1: addition of water to the C=C bond, -0.103, 0.385, -6.5
C[Si](C)(C)C1C=CC=CC=C1 + ClCl -> C[Si](C)(CCl)C1C=CC=CC=C1 + Cl: chlorination of a saturated carbon, -1.144, -1.116, 18.9
C[Si](C)(C)C1C=CC=CC=C1 + O -> C[Si](C)(C)C1C=CC=CCC1O: addition of water to the C=C bond, -0.287, 0.210, -3.5
ClC1C=CC=CC=C1 + [H][H] -> ClC1C=CC=CCC1: hydrogenation of the C=C bond, -1.044, -0.673, 11.4
ClC1C=CC=CC=C1 + O -> OC1CC=CC=CC1Cl: addition of water to the C=C bond, -0.268, 0.225, -3.8
ClC1C=CC=CC=C1 + Br -> ClC1C=CC=CC(Br)C1: addition of hydrogen bromide to the C=C bond, -0.500, -0.034, 0.6
ClC1C=CC=CC=C1 + [H][H] -> ClC1C=CCCC=C1: hydrogenation of the C=C bond, -0.776, -0.412, 7.0
ClC1C=CC=CC=C1 + Br -> ClC1C=CCC(Br)C=C1: addition of hydrogen bromide to the C=C bond, -0.265, 0.195, -3.3
ClC1C=CC=CC=C1 + Cl -> ClC1C=CCC(Cl)C=C1: addition of hydrogen chloride to the C=C bond, -0.149, 0.308, -5.2
ClC1C=CC=CC=C1 + ClCl -> ClC1(Cl)C=CC=CC=C1 + Cl: chlorination of a saturated carbon, -1.067, -1.030, 17.4
ClC1C=CC=CC=C1 + C=C -> ClC1C=CC2C=CC1CC2: Diels-Alder reaction with ethylene, -1.337, -0.740, 12.5
Clc1ccc(C2C=CC=CC=C2)cc1 + O[N+](=O)[O-] -> O=[N+]([O-])c1cc(Cl)ccc1C1C=CC=CC=C1 + O: nitration of the aromatic ring with nitric acid, -1.178, -1.091, 18.4
Clc1ccc(C2C=CC=CC=C2)cc1 + ClCl -> Clc1ccc(C2C=CC=CC=C2)cc1Cl + Cl: chlorination of the aromatic ring, -1.193, -1.160, 19.6
Clc1ccc(C2C=CC=CC=C2)cc1 + Br -> Clc1ccc(C2C=CC=CCC2Br)cc1: addition of hydrogen bromide to the C=C bond, -0.637, -0.145, 2.4
Clc1ccc(C2C=CC=CC=C2)cc1 + ClCl -> Clc1ccc(C2C=CC=CC=C2)c(Cl)c1 + Cl: chlorination of the aromatic ring, -1.383, -1.345, 22.7
Clc1ccc(C2C=CC=CC=C2)cc1 + Cl -> Clc1ccc(C2C=CCC(Cl)C=C2)cc1: addition of hydrogen chloride to the C=C bond, -0.258, 0.209, -3.5
Clc1ccc(C2C=CC=CC=C2)cc1 + O[N+](=O)[O-] -> O=[N+]([O-])c1cc(C2C=CC=CC=C2)ccc1Cl + O: nitration of the aromatic ring with nitric acid, -1.041, -0.971, 16.4
Clc1ccc(C2C=CC=CC=C2)cc1 + Br -> Clc1ccc(C2C=CC=CC(Br)C2)cc1: addition of hydrogen bromide to the C=C bond, -0.643, -0.162, 2.7
Clc1ccc(C2C=CC=CC=C2)cc1 + O -> OC1C=CC=CC(c2ccc(Cl)cc2)C1: addition of water to the C=C bond, -0.276, 0.219, -3.7
FC(F)(F)C1C=CC=CC=C1 + O -> OC1CC=CC=CC1C(F)(F)F: addition of water to the C=C bond, -0.132, 0.357, -6.0
FC(F)(F)C1C=CC=CC=C1 + Br -> FC(F)(F)C1C=CCC(Br)C=C1: addition of hydrogen bromide to the C=C bond, -0.228, 0.242, -4.1
FC(F)(F)C1C=CC=CC=C1 + BrBr -> FC(F)(F)C1C=CC(Br)C(Br)C=C1: addition of bromine to the C=C bond, -0.679, -0.181, 3.1
FC(F)(F)C1C=CC=CC=C1 + ClCl -> FC(F)(F)C1(Cl)C=CC=CC=C1 + Cl: chlorination of a saturated carbon, -0.941, -0.907, 15.3
FC(F)(F)C1C=CC=CC=C1 + [H][H] -> FC(F)(F)C1C=CCCC=C1: hydrogenation of the C=C bond, -0.741, -0.370, 6.2
FC(F)(F)C1C=CC=CC=C1 + [H][H] -> FC(F)(F)C1C=CC=CCC1: hydrogenation of the C=C bond, -0.950, -0.583, 9.9
FC(F)(F)C1C=CC=CC=C1 + Br -> FC(F)(F)C1C=CC=CCC1Br: addition of hydrogen bromide to the C=C bond, -0.296, 0.174, -2.9
FC(F)(F)C1C=CC=CC=C1 + C=C -> FC(F)(F)C1C=CC2C=CC1CC2: Diels-Alder reaction with ethylene, -1.197, -0.606, 10.2
FC(F)(F)OC1C=CC=CC=C1 + ClCl -> FC(F)(F)OC1(Cl)C=CC=CC=C1 + Cl: chlorination of a saturated carbon, -1.104, -1.052, 17.8
FC(F)(F)OC1C=CC=CC=C1 + [H][H] -> FC(F)(F)OC1C=CCCC=C1: hydrogenation of the C=C bond, -0.749, -0.380, 6.4
FC(F)(F)OC1C=CC=CC=C1 + BrBr -> FC(F)(F)OC1C=CC(Br)C(Br)C=C1: addition of bromine to the C=C bond, -0.689, -0.184, 3.1
FC(F)(F)OC1C=CC=CC=C1 + C=C -> FC(F)(F)OC1C=CC2C=CC1CC2: Diels-Alder reaction with ethylene, -1.290, -0.700, 11.8
FC(F)(F)OC1C=CC=CC=C1 + Br -> FC(F)(F)OC1C=CC=CCC1Br: addition of hydrogen bromide to the C=C bond, -0.392, 0.078, -1.3
FC(F)(F)OC1C=CC=CC=C1 + O -> OC1C=CC(OC(F)(F)F)C=CC1: addition of water to the C=C bond, 0.076, 0.560, -9.5
FC(F)(F)OC1C=CC=CC=C1 + O -> OC1CC=CC=CC1OC(F)(F)F: addition of water to the C=C bond, -0.189, 0.303, -5.1
FC(F)(F)OC1C=CC=CC=C1 + Cl -> FC(F)(F)OC1C=CC=CC(Cl)C1: addition of hydrogen chloride to the C=C bond, -0.369, 0.101, -1.7
FC(F)(F)c1ccc(C2C=CC=CC=C2)cc1 + ClCl -> FC(F)(F)c1ccc(C2C=CC=CC=C2)c(Cl)c1 + Cl: chlorination of the aromatic ring, -1.360, -1.311, 22.2
FC(F)(F)c1ccc(C2C=CC=CC=C2)cc1 + C=C -> FC(F)(F)c1ccc(C2C=CC3C=CC2CC3)cc1: Diels-Alder reaction with ethylene, -1.439, -0.835, 14.1
FC(F)(F)c1ccc(C2C=CC=CC=C2)cc1 + O -> OC1CC=CC=CC1c1ccc(C(F)(F)F)cc1: addition of water to the C=C bond, -0.357, 0.140, -2.4
FC(F)(F)c1ccc(C2C=CC=CC=C2)cc1 + BrBr -> FC(F)(F)c1ccc(C2C=CC(Br)C(Br)C=C2)cc1: addition of bromine to the C=C bond, -0.879, -0.363, 6.1
FC(F)(F)c1ccc(C2C=CC=CC=C2)cc1 + Br -> FC(F)(F)c1ccc(C2C=CC=CCC2Br)cc1: addition of hydrogen bromide to the C=C bond, -0.630, -0.133, 2.3
FC(F)(F)c1ccc(C2C=CC=CC=C2)cc1 + Br -> FC(F)(F)c1ccc(C2C=CC=CC(Br)C2)cc1: addition of hydrogen bromide to the C=C bond, -0.641, -0.155, 2.6
FC(F)(F)c1ccc(C2C=CC=CC=C2)cc1 + Cl -> FC(F)(F)c1ccc(C2C=CC=CC(Cl)C2)cc1: addition of hydrogen chloride to the C=C bond, -0.528, -0.049, 0.8
FC(F)(F)c1ccc(C2C=CC=CC=C2)cc1 + Cl -> FC(F)(F)c1ccc(C2C=CC=CCC2Cl)cc1: addition of hydrogen chloride to the C=C bond, -0.552, -0.063, 1.1
FC1C=CC=CC=C1 + BrBr -> FC1C=CC=CC(Br)C1Br: addition of bromine to the C=C bond, -0.903, -0.420, 7.1
FC1C=CC=CC=C1 + O -> OC1C=CC=CC(F)C1: addition of water to the C=C bond, -0.155, 0.321, -5.4
FC1C=CC=CC=C1 + C=C -> FC1C=CC2C=CC1CC2: Diels-Alder reaction with ethylene, -1.290, -0.698, 11.8
FC1C=CC=CC=C1 + Cl -> FC1C=CCC(Cl)C=C1: addition of hydrogen chloride to the C=C bond, -0.152, 0.299, -5.1
FC1C=CC=CC=C1 + Cl -> FC1C=CC=CC(Cl)C1: addition of hydrogen chloride to the C=C bond, -0.375, 0.077, -1.3
FC1C=CC=CC=C1 + ClCl -> FC1(Cl)C=CC=CC=C1 + Cl: chlorination of a saturated carbon, -1.337, -1.313, 22.2
FC1C=CC=CC=C1 + BrBr -> FC1C=CC(Br)C(Br)C=C1: addition of bromine to the C=C bond, -0.707, -0.225, 3.8
FC1C=CC=CC=C1 + [H][H] -> FC1C=CC=CCC1: hydrogenation of the C=C bond, -0.991, -0.626, 10.6
N#Cc1ccc(C2C=CC=CC=C2)cc1 + O -> NC(=O)c1ccc(C2C=CC=CC=C2)cc1: addition of water to the C≡N bond, -0.746, -0.252, 4.3
N#Cc1ccc(C2C=CC=CC=C2)cc1 + Cl -> N#Cc1ccc(C2C=CC=CCC2Cl)cc1: addition of hydrogen chloride to the C=C bond, -0.548, -0.061, 1.0
N#Cc1ccc(C2C=CC=CC=C2)cc1 + O -> N#Cc1ccc(C2C=CC=CC(O)C2)cc1: addition of water to the C=C bond, -0.268, 0.228, -3.9
N#Cc1ccc(C2C=CC=CC=C2)cc1 + ClCl -> N#Cc1ccc(C2(Cl)C=CC=CC=C2)cc1 + Cl: chlorination of a saturated carbon, -1.259, -1.205, 20.4
N#Cc1ccc(C2C=CC=CC=C2)cc1 + C=C -> N#Cc1ccc(C2C=CC3C=CC2CC3)cc1: Diels-Alder reaction with ethylene, -1.440, -0.839, 14.2
N#Cc1ccc(C2C=CC=CC=C2)cc1 + O -> N#Cc1ccc(C2C=CC=CCC2O)cc1: addition of water to the C=C bond, -0.349, 0.152, -2.6
N#Cc1ccc(C2C=CC=CC=C2)cc1 + Br -> N#Cc1ccc(C2C=CC=CCC2Br)cc1: addition of hydrogen bromide to the C=C bond, -0.625, -0.133, 2.2
N#Cc1ccc(C2C=CC=CC=C2)cc1 + BrBr -> N#Cc1ccc(C2C=CC(Br)C(Br)C=C2)cc1: addition of bromine to the C=C bond, -0.871, -0.360, 6.1